Computed conformers (isolated molecules, atoms numbered as in the SMILES, hydrogens last, from a machine-learned potential, ±0.004 eV):

O=CC[C@H](S)CCO

conformer: shape | relative energy (eV)
1: O1-C2-C3-C4 -1°; C2-C3-C4-S5 70°; C3-C4-S5-H13 -68°; C3-C4-C6-C7 -50°; C4-C6-C7-O8 73° | 0.000
2: O1-C2-C3-C4 1°; C2-C3-C4-S5 69°; C3-C4-S5-H13 -69°; C3-C4-C6-C7 -49°; C4-C6-C7-O8 -51° | 0.011
3: O1-C2-C3-C4 -127°; C2-C3-C4-S5 -153°; C3-C4-S5-H13 -64°; C3-C4-C6-C7 -53°; C4-C6-C7-O8 -52° | 0.035
4: O1-C2-C3-C4 -3°; C2-C3-C4-S5 -72°; C3-C4-S5-H13 69°; C3-C4-C6-C7 65°; C4-C6-C7-O8 -176° | 0.054
5: O1-C2-C3-C4 -84°; C2-C3-C4-S5 -178°; C3-C4-S5-H13 61°; C3-C4-C6-C7 61°; C4-C6-C7-O8 -64°; hydrogen bond O8-H···O1 2.07 Å | 0.076

CC(=O)[C@]1(C(=O)Nc2ccccc2)CCSC1

1: C1-C2-C4-C5 -91°; C2-C4-C5-O6 127°; C4-C5-N7-C8 -178°; C5-N7-C8-C9 0°; hydrogen bond N7-H···O3 2.21 Å | 0.000
2: C1-C2-C4-C5 -47°; C2-C4-C5-O6 -38°; C4-C5-N7-C8 174°; C5-N7-C8-C9 14° | 0.038
3: C1-C2-C4-C5 -60°; C2-C4-C5-O6 -35°; C4-C5-N7-C8 175°; C5-N7-C8-C9 -170° | 0.046
4: C1-C2-C4-C5 90°; C2-C4-C5-O6 -127°; C4-C5-N7-C8 177°; C5-N7-C8-C9 177°; hydrogen bond N7-H···O3 2.20 Å | 0.048
5: C1-C2-C4-C5 88°; C2-C4-C5-O6 -117°; C4-C5-N7-C8 -178°; C5-N7-C8-C9 -12° | 0.054

NS(=O)(=O)c1n[nH]c(C(=O)[C@H]2C[C@H]3CCS[C@@H]3S2)n1

1: H20-N1-S2-O3 -44°; N1-S2-C5-N6 -133°; N7-C8-C9-O10 -3°; C8-C9-C11-C12 166° | 0.000
2: H20-N1-S2-O3 179°; N1-S2-C5-N6 5°; N7-C8-C9-O10 6°; C8-C9-C11-C12 -52° | 0.002
3: H20-N1-S2-O3 -46°; N1-S2-C5-N6 123°; N7-C8-C9-O10 4°; C8-C9-C11-C12 -56° | 0.017
4: H20-N1-S2-O3 177°; N1-S2-C5-N6 163°; N7-C8-C9-O10 -4°; C8-C9-C11-C12 167° | 0.034
5: H20-N1-S2-O3 132°; N1-S2-C5-N6 -53°; N7-C8-C9-O10 5°; C8-C9-C11-C12 -53° | 0.079